Reaction energies, computed (gas phase, 298.15 K, ±0.7 kcal/mol)

reaction	type	heat of reaction (kcal/mol)
C=Cc1ccc(C2CC2)nn1 + water (O) = CC(O)c1ccc(C2CC2)nn1	addition of water to the C=C bond	-10.5
C=Cc1ccc(C2CC2)nn1 + chlorine (ClCl) = C=Cc1ccc(C2CC2Cl)nn1 + hydrogen chloride (Cl)	chlorination of a saturated carbon	-28.2
CN(C)c1ccc2cccc(C#N)c2c1 + chlorine (ClCl) = CN(C)c1ccc2c(Cl)ccc(C#N)c2c1 + hydrogen chloride (Cl)	chlorination of the aromatic ring	-29.2
CN(C)c1ccc2cccc(C#N)c2c1 + nitric acid (O[N+](=O)[O-]) = CN(C)c1cc([N+](=O)[O-])c2cccc(C#N)c2c1 + water (O)	nitration of the aromatic ring with nitric acid	-26.4
C=C(C)CC(=O)ON=CC + hydrogen ([H][H]) = CC=NOC(=O)CC(C)C	hydrogenation of the C=C bond	-29.5
C=C(C)CC(=O)ON=CC + hydrogen chloride (Cl) = CC=NOC(=O)CC(C)CCl	addition of hydrogen chloride to the C=C bond	-14.0